Tautomeric equilibria (calculated, gas phase, 298.15 K, ±0.5 kcal/mol)

tautomer A,tautomer B,ΔH (A to B) (kcal/mol),ΔG (A to B) (kcal/mol)
CCC(=O)OC(C)CC(C)=O,C=C(O)CC(C)OC(=O)CC,10.8,12.6
CCC(=O)OC(C)CC(C)=O,CCC(=O)OC(C)C=C(C)O,9.9,10.6
CCC(=O)OC(C)CC(C)=O,CC=C(O)OC(C)CC(C)=O,23.6,24.3
CCC(=O)OC(C)CC(C)=O,CC=C(O)OC(C)C=C(C)O,35.3,36.2